# Conformers, calculated (isolated molecules, atoms numbered as in the SMILES, hydrogens last, machine-learned potential, ±0.1 kcal/mol)

## O=C(/C=C/O)CC1CCC1

conformer: shape | energy above the lowest (kcal/mol)
1: O1-C2-C3-C4 0°; C3-C4-O5-H13 0°; O1-C2-C6-C7 4°; C2-C6-C7-C8 175° | 0.00
2: O1-C2-C3-C4 180°; C3-C4-O5-H13 0°; O1-C2-C6-C7 2°; C2-C6-C7-C8 70° | 0.03
3: O1-C2-C3-C4 -179°; C3-C4-O5-H13 0°; O1-C2-C6-C7 -95°; C2-C6-C7-C8 64° | 0.42
4: O1-C2-C3-C4 0°; C3-C4-O5-H13 -180°; O1-C2-C6-C7 -3°; C2-C6-C7-C8 -70° | 0.58
5: O1-C2-C3-C4 -1°; C3-C4-O5-H13 0°; O1-C2-C6-C7 4°; C2-C6-C7-C8 74° | 0.78

## O=C(/C=C\O)C[C@H]1CO1

1: O1-C2-C3-C4 0°; C3-C4-O5-H12 0°; O1-C2-C6-C7 -118°; C2-C6-C7-C8 -149°; hydrogen bond O5-H···O1 1.69 Å | 0.00
2: O1-C2-C3-C4 -1°; C3-C4-O5-H12 0°; O1-C2-C6-C7 -1°; C2-C6-C7-C8 93°; hydrogen bond O5-H···O1 1.70 Å | 0.28
3: O1-C2-C3-C4 1°; C3-C4-O5-H12 -1°; O1-C2-C6-C7 93°; C2-C6-C7-C8 -23°; hydrogen bond O5-H···O1 1.68 Å | 0.80
4: O1-C2-C3-C4 164°; C3-C4-O5-H12 -21°; O1-C2-C6-C7 -83°; C2-C6-C7-C8 -146°; hydrogen bond O5-H···O9 1.73 Å | 5.66
5: O1-C2-C3-C4 -159°; C3-C4-O5-H12 22°; O1-C2-C6-C7 82°; C2-C6-C7-C8 -9°; hydrogen bond O5-H···O9 1.74 Å | 6.51

## O=C(/C=C/O)CCCO

1: O1-C2-C3-C4 -1°; C3-C4-O5-H12 0°; O1-C2-C6-C7 86°; C2-C6-C7-C8 -51°; C6-C7-C8-O9 -49°; hydrogen bond O9-H···O1 2.11 Å | 0.00
2: O1-C2-C3-C4 -178°; C3-C4-O5-H12 0°; O1-C2-C6-C7 -6°; C2-C6-C7-C8 68°; C6-C7-C8-O9 -91°; hydrogen bond O9-H···O1 1.87 Å | 0.53
3: O1-C2-C3-C4 -2°; C3-C4-O5-H12 179°; O1-C2-C6-C7 -11°; C2-C6-C7-C8 71°; C6-C7-C8-O9 -85°; hydrogen bond O9-H···O1 1.85 Å | 0.63
4: O1-C2-C3-C4 0°; C3-C4-O5-H12 0°; O1-C2-C6-C7 -7°; C2-C6-C7-C8 -72°; C6-C7-C8-O9 -62° | 0.79
5: O1-C2-C3-C4 1°; C3-C4-O5-H12 0°; O1-C2-C6-C7 -85°; C2-C6-C7-C8 74°; C6-C7-C8-O9 -72°; hydrogen bond O9-H···O1 1.98 Å | 0.94

## O=C(/C=C\O)CCCO

1: O1-C2-C3-C4 0°; C3-C4-O5-H12 0°; O1-C2-C6-C7 85°; C2-C6-C7-C8 -51°; C6-C7-C8-O9 -50°; hydrogen bond O5-H···O1 1.68 Å; hydrogen bond O9-H···O1 2.13 Å | 0.00
2: O1-C2-C3-C4 0°; C3-C4-O5-H12 0°; O1-C2-C6-C7 10°; C2-C6-C7-C8 72°; C6-C7-C8-O9 62°; hydrogen bond O5-H···O1 1.69 Å | 0.85
3: O1-C2-C3-C4 -1°; C3-C4-O5-H12 0°; O1-C2-C6-C7 -19°; C2-C6-C7-C8 72°; C6-C7-C8-O9 -87°; hydrogen bond O5-H···O1 1.70 Å; hydrogen bond O9-H···O1 1.87 Å | 0.92
4: O1-C2-C3-C4 1°; C3-C4-O5-H12 0°; O1-C2-C6-C7 -81°; C2-C6-C7-C8 76°; C6-C7-C8-O9 -73°; hydrogen bond O5-H···O1 1.68 Å; hydrogen bond O9-H···O1 1.96 Å | 1.05
5: O1-C2-C3-C4 0°; C3-C4-O5-H12 0°; O1-C2-C6-C7 -5°; C2-C6-C7-C8 176°; C6-C7-C8-O9 60°; hydrogen bond O5-H···O1 1.69 Å | 1.31

## O=C(/C=C/OC(F)(F)F)CF

1: O1-C2-C3-C4 0°; C3-C4-O5-C6 180°; C4-O5-C6-F7 60°; O1-C2-C10-F11 179° | 0.00
2: O1-C2-C3-C4 0°; C3-C4-O5-C6 1°; C4-O5-C6-F7 61°; O1-C2-C10-F11 180° | 0.92
3: O1-C2-C3-C4 -174°; C3-C4-O5-C6 -180°; C4-O5-C6-F7 -60°; O1-C2-C10-F11 -167° | 1.11
4: O1-C2-C3-C4 0°; C3-C4-O5-C6 180°; C4-O5-C6-F7 -60°; O1-C2-C10-F11 0° | 1.94
5: O1-C2-C3-C4 -172°; C3-C4-O5-C6 -1°; C4-O5-C6-F7 -61°; O1-C2-C10-F11 -154° | 2.59

## O=C(/C=C/Oc1ccccc1)CBr

1: O1-C2-C3-C4 0°; C3-C4-O5-C6 0°; C4-O5-C6-C7 -89°; O1-C2-C12-Br13 -124° | 0.00
2: O1-C2-C3-C4 1°; C3-C4-O5-C6 -165°; C4-O5-C6-C7 37°; O1-C2-C12-Br13 -119° | 0.19
3: O1-C2-C3-C4 -1°; C3-C4-O5-C6 166°; C4-O5-C6-C7 -37°; O1-C2-C12-Br13 -122° | 0.21
4: O1-C2-C3-C4 -179°; C3-C4-O5-C6 163°; C4-O5-C6-C7 -35°; O1-C2-C12-Br13 -108° | 0.41
5: O1-C2-C3-C4 -178°; C3-C4-O5-C6 1°; C4-O5-C6-C7 -93°; O1-C2-C12-Br13 -107° | 0.87